## Computed tautomeric equilibria (isolated molecules, 298.15 K, ±0.018 eV)

| tautomer A | tautomer B | ΔH (A to B) (eV) | ΔG (A to B) (eV) | B at equilibrium (%) |
| --- | --- | --- | --- | --- |
| CC(C)(S)CC(=O)O | CC(C)(S)C=C(O)O | 0.990 | 0.993 | <1 |
| CC(C)(S)C[N+](=O)[O-] | CC(C)(S)C=[N+]([O-])O | 0.481 | 0.488 | <1 |
| CC(C)C(C)(C)C[N+](=O)[O-] | CC(C)C(C)(C)C=[N+]([O-])O | 0.515 | 0.501 | <1 |
| CC(C)CC(C)(C)C(N)=O | CC(C)CC(C)(C)C(=N)O | 0.491 | 0.518 | <1 |
| CCC(C)(C)CC(N)=O | CCC(C)(C)C=C(N)O | 1.090 | 1.094 | <1 |
| CCC(C)(C)CC(N)=O | CCC(C)(C)CC(=N)O | 0.489 | 0.516 | <1 |
| CCC(C)(C)COC(C)=O | C=C(O)OCC(C)(C)CC | 1.105 | 1.135 | <1 |